## Conformers (computed, gas phase, atoms numbered as in the SMILES, hydrogens last, machine-learned potential, ±0.1 kcal/mol)

### C=C(C)c1ccc(B(O)O)[nH]1

conformer	shape	ΔE (kcal/mol)
1	C1-C2-C4-C5 -178°; C6-C7-B8-O9 0°; C7-B8-O9-H19 0°; C7-B8-O10-H20 180°	0.00
2	C1-C2-C4-C5 -2°; C6-C7-B8-O9 1°; C7-B8-O9-H19 0°; C7-B8-O10-H20 -180°	0.83
3	C1-C2-C4-C5 -179°; C6-C7-B8-O9 1°; C7-B8-O9-H19 -180°; C7-B8-O10-H20 -180°	3.21

### C=C(C)c1ccc(C(=O)OC)[nH]1

conformer	shape	ΔE (kcal/mol)
1	C1-C2-C4-C5 -180°; C6-C7-C8-O9 -180°; C7-C8-O10-C11 -180°	0.00
2	C1-C2-C4-C5 -2°; C6-C7-C8-O9 180°; C7-C8-O10-C11 180°	0.72
3	C1-C2-C4-C5 176°; C6-C7-C8-O9 -1°; C7-C8-O10-C11 179°	1.19
4	C1-C2-C4-C5 -1°; C6-C7-C8-O9 0°; C7-C8-O10-C11 180°	1.96

### C=C(C)c1ccc(C(F)F)[nH]1

conformer	shape	ΔE (kcal/mol)
1	C1-C2-C4-C5 174°; C6-C7-C8-F9 -117°	0.00
2	C1-C2-C4-C5 -5°; C6-C7-C8-F9 -124°	1.00

### C=C(C)c1ccc([C@H]2CO2)[nH]1

conformer	shape	ΔE (kcal/mol)
1	C1-C2-C4-C5 -178°; C6-C7-C8-C9 127°	0.00
2	C1-C2-C4-C5 -10°; C6-C7-C8-C9 126°	1.37
3	C1-C2-C4-C5 -180°; C6-C7-C8-C9 -53°	2.51